Conformers, calculated (isolated molecules, atoms numbered as in the SMILES, hydrogens last, ±0.4 kJ/mol)

CC(C)[C@H]1CCCN1C(=O)Oc1cnon1

{"conformer": "1", "shape": "C1-C2-C4-C5 60°; C7-N8-C9-O10 -170°; N8-C9-O11-C12 180°; C9-O11-C12-C13 -6°", "delta_e_kj_per_mol": 0.00}
{"conformer": "2", "shape": "C1-C2-C4-C5 -63°; C7-N8-C9-O10 -170°; N8-C9-O11-C12 -180°; C9-O11-C12-C13 25°", "delta_e_kj_per_mol": 0.10}
{"conformer": "3", "shape": "C1-C2-C4-C5 73°; C7-N8-C9-O10 8°; N8-C9-O11-C12 -179°; C9-O11-C12-C13 -17°", "delta_e_kj_per_mol": 0.63}
{"conformer": "4", "shape": "C1-C2-C4-C5 75°; C7-N8-C9-O10 -168°; N8-C9-O11-C12 178°; C9-O11-C12-C13 25°", "delta_e_kj_per_mol": 0.65}
{"conformer": "5", "shape": "C1-C2-C4-C5 64°; C7-N8-C9-O10 16°; N8-C9-O11-C12 -172°; C9-O11-C12-C13 1°", "delta_e_kj_per_mol": 4.77}

C=CC[C@H](C(=O)O)C(=O)OC

{"conformer": "1", "shape": "C1-C2-C3-C4 -116°; C2-C3-C4-C5 -178°; C3-C4-C5-O6 87°; C4-C5-O7-H18 -7°; C3-C4-C8-O9 77°; hydrogen bond O7-H···O9 1.80 Å", "delta_e_kj_per_mol": 0.00}
{"conformer": "2", "shape": "C1-C2-C3-C4 114°; C2-C3-C4-C5 -174°; C3-C4-C5-O6 -101°; C4-C5-O7-H18 -178°; C3-C4-C8-O9 15°", "delta_e_kj_per_mol": 3.08}
{"conformer": "3", "shape": "C1-C2-C3-C4 -115°; C2-C3-C4-C5 -68°; C3-C4-C5-O6 -7°; C4-C5-O7-H18 179°; C3-C4-C8-O9 -94°", "delta_e_kj_per_mol": 3.97}
{"conformer": "4", "shape": "C1-C2-C3-C4 3°; C2-C3-C4-C5 -172°; C3-C4-C5-O6 12°; C4-C5-O7-H18 -179°; C3-C4-C8-O9 -122°", "delta_e_kj_per_mol": 4.70}
{"conformer": "5", "shape": "C1-C2-C3-C4 109°; C2-C3-C4-C5 -72°; C3-C4-C5-O6 -24°; C4-C5-O7-H18 177°; C3-C4-C8-O9 108°", "delta_e_kj_per_mol": 5.18}

CC(C)(C)[C@H]1CCC(=O)[C@H](Cl)C1

{"conformer": "1", "shape": "C1-C2-C5-C6 -63°", "delta_e_kj_per_mol": 0.00}
{"conformer": "2", "shape": "C1-C2-C5-C6 -176°", "delta_e_kj_per_mol": 15.79}
{"conformer": "3", "shape": "C1-C2-C5-C6 -46°", "delta_e_kj_per_mol": 22.95}